Reaction thermochemistry, computed (isolated molecules, 298.15 K, from a machine-learned potential, ±0.03 eV):

reaction: type | ΔH (eV)
O=S(=O)(NCS)c1cccc(F)c1 + nitric acid, O[N+](=O)[O-] = O=[N+]([O-])c1c(F)cccc1S(=O)(=O)NCS + water, O: nitration of the aromatic ring with nitric acid | -0.895
O=S(=O)(NCS)c1cccc(F)c1 + chlorine, ClCl = O=S(=O)(NCS)c1cc(F)ccc1Cl + hydrogen chloride, Cl: chlorination of the aromatic ring | -1.123
O=S(=O)(NCS)c1cccc(F)c1 + nitric acid, O[N+](=O)[O-] = O=[N+]([O-])c1cc(F)cc(S(=O)(=O)NCS)c1 + water, O: nitration of the aromatic ring with nitric acid | -1.193
O=S(=O)(NCS)c1cccc(F)c1 + chlorine, ClCl = O=S(=O)(NCS)c1cc(F)cc(Cl)c1 + hydrogen chloride, Cl: chlorination of the aromatic ring | -1.199
O=S(=O)(NCS)c1cccc(F)c1 + chlorine, ClCl = O=S(=O)(NC(S)Cl)c1cccc(F)c1 + hydrogen chloride, Cl: chlorination of a saturated carbon | -1.152